Geometry (calculated, gas phase, Å, at the energy minimum)

**COC(=O)C(=C=O)CF, C5H5FO3**

Rotational constants (GHz): 2.132, 1.259, 0.846

14
COC(=O)C(=C=O)CF
O 2.0549 -1.3483 -1.7140
H -1.3753 2.0159 -2.3351
O -0.4262 0.7415 -1.0994
C -1.4657 1.7070 -1.3006
H 1.4068 -2.3914 1.4791
F 1.9068 -0.6372 2.3065
C -0.3774 0.2266 0.1421
O -1.1246 0.5343 1.0344
H -1.3271 2.5522 -0.6326
H 0.0689 -1.4299 2.1705
C 0.6896 -0.7688 0.2724
H -2.4373 1.2575 -1.1154
C 0.9877 -1.3939 1.5900
C 1.4188 -1.0655 -0.7977

**COC(=O)C(=C=O)COC(C)=O, C7H8O5**

Rotational constants (GHz): 1.600, 0.573, 0.483

20
COC(=O)C(=C=O)COC(C)=O
C -3.4899 -0.3692 0.8567
O 2.1079 -0.4634 1.0871
C 0.5624 -0.3216 -0.6915
C 1.6984 0.1220 0.1149
H -3.1666 0.3743 1.5826
H 3.0731 1.9633 1.4069
C -0.2027 -1.5394 -0.2924
H -0.5564 -2.0935 -1.1569
O -1.3295 -1.2438 0.5572
C 3.3654 1.7361 0.3855
O 2.2385 1.2609 -0.3590
H 3.6939 2.6320 -0.1279
H -3.7641 -1.2681 1.4036
H 4.1531 0.9879 0.3968
O -0.0183 1.0437 -2.6797
C -2.3599 -0.6643 -0.0798
C 0.2289 0.4053 -1.7577
H -4.3355 0.0072 0.2931
H 0.4455 -2.1554 0.3216
O -2.3442 -0.4138 -1.2611

**COC(=O)C(=C=O)C[Si](C)(C)C, C8H14O3Si**

Rotational constants (GHz): 1.190, 0.520, 0.423

26
COC(=O)C(=C=O)C[Si](C)(C)C
C 1.5775 -1.5890 -3.5600
C 0.7031 1.1621 0.4123
O 1.9774 -1.0241 -1.0251
C -0.6066 -1.5271 1.0846
H -0.0865 1.6216 3.5283
H 0.8408 0.1211 3.5136
O 0.9223 -0.4777 -2.9411
H -0.8681 0.0983 3.9431
C 1.2240 -0.3073 -1.6377
H 1.3000 -2.5152 -3.0637
H -1.3090 -2.0543 1.7322
O -0.9303 2.1993 -2.5300
H -3.0354 0.5563 1.6876
H 2.6562 -1.4672 -3.5105
C -2.2461 1.0520 1.1205
H 0.3798 -1.9739 1.2093
Si -0.5792 0.2920 1.4910
H 1.2389 -1.5882 -4.5893
C -0.1313 0.5594 3.2838
H -0.9166 -1.6943 0.0520
H 0.6526 2.2405 0.5772
C -0.2448 1.5547 -1.8567
H 1.7090 0.8440 0.6920
H -2.2663 2.1115 1.3808
C 0.5370 0.8438 -1.0568
H -2.4983 0.9618 0.0623